**Conformers, calculated (isolated molecules, atoms numbered as in the SMILES, hydrogens last, from a machine-learned potential, ±0.1 kcal/mol)**

**C=CC(=O)CC(=O)C(=O)OC**

conformer: shape | relative energy (kcal/mol)
- 1: C1-C2-C3-O4 179°; C2-C3-C5-C6 -177°; C3-C5-C6-O7 -117°; C5-C6-C8-O9 24°; C6-C8-O10-C11 -180° | 0.00
- 2: C1-C2-C3-O4 0°; C2-C3-C5-C6 -175°; C3-C5-C6-O7 -118°; C5-C6-C8-O9 23°; C6-C8-O10-C11 180° | 0.56
- 3: C1-C2-C3-O4 179°; C2-C3-C5-C6 180°; C3-C5-C6-O7 119°; C5-C6-C8-O9 159°; C6-C8-O10-C11 178° | 1.62

**CC(C)[C@@H]1NCC[C@@]2(N(C)C)C[C@@H](B(O)O)C[C@H]12**

- 1: C1-C2-C4-N5 -158°; C7-C8-N9-C10 -178°; C12-C13-B14-O15 -150°; C13-B14-O15-H41 4°; C13-B14-O16-H42 176°; C2 on C4 axial; N9 on C8 axial; C12 on C8 equatorial; C17 on C18 equatorial | 0.00
- 2: C1-C2-C4-N5 -84°; C7-C8-N9-C10 -174°; C12-C13-B14-O15 -32°; C13-B14-O15-H41 3°; C13-B14-O16-H42 178°; C2 on C4 axial; N9 on C8 axial; C12 on C8 equatorial; C17 on C18 equatorial | 1.70
- 3: C1-C2-C4-N5 -155°; C7-C8-N9-C10 88°; C12-C13-B14-O15 -144°; C13-B14-O15-H41 -177°; C13-B14-O16-H42 176° | 5.20

**CC(C)[C@@H]1NCC[C@@]2(N(C)C)C[C@H](B(O)O)C[C@@H]12**

- 1: C1-C2-C4-N5 -64°; C7-C8-N9-C10 53°; C12-C13-B14-O15 -129°; C13-B14-O15-H41 0°; C13-B14-O16-H42 -1° | 0.00
- 2: C1-C2-C4-N5 -62°; C7-C8-N9-C10 176°; C12-C13-B14-O15 36°; C13-B14-O15-H41 -2°; C13-B14-O16-H42 2° | 0.61
- 3: C1-C2-C4-N5 -161°; C7-C8-N9-C10 -169°; C12-C13-B14-O15 89°; C13-B14-O15-H41 4°; C13-B14-O16-H42 -5°; C2 on C4 axial; N9 on C8 axial; C12 on C8 equatorial; C17 on C18 axial | 0.64
- 4: C1-C2-C4-N5 -163°; C7-C8-N9-C10 -179°; C12-C13-B14-O15 151°; C13-B14-O15-H41 -4°; C13-B14-O16-H42 5°; C2 on C4 axial; N9 on C8 axial; C12 on C8 equatorial; C17 on C18 axial | 0.98
- 5: C1-C2-C4-N5 -64°; C7-C8-N9-C10 176°; C12-C13-B14-O15 105°; C13-B14-O15-H41 -178°; C13-B14-O16-H42 178° | 1.13

**C=C(C)C/C(=N/CC)OC**

- 1: C1-C2-C4-C5 131°; C2-C4-C5-N6 104°; C5-N6-C7-C8 85°; C4-C5-O9-C10 -22° | 0.00
- 2: C1-C2-C4-C5 133°; C2-C4-C5-N6 104°; C5-N6-C7-C8 -177°; C4-C5-O9-C10 -17° | 0.03
- 3: C1-C2-C4-C5 -10°; C2-C4-C5-N6 103°; C5-N6-C7-C8 179°; C4-C5-O9-C10 -10° | 0.10
- 4: C1-C2-C4-C5 -9°; C2-C4-C5-N6 105°; C5-N6-C7-C8 85°; C4-C5-O9-C10 -14° | 0.14

**C=C(C)C/C(=N\CC)OC**

- 1: C1-C2-C4-C5 126°; C2-C4-C5-N6 -76°; C5-N6-C7-C8 110°; C4-C5-O9-C10 -178° | 0.00
- 2: C1-C2-C4-C5 -4°; C2-C4-C5-N6 85°; C5-N6-C7-C8 101°; C4-C5-O9-C10 178° | 0.26
- 3: C1-C2-C4-C5 127°; C2-C4-C5-N6 -84°; C5-N6-C7-C8 -101°; C4-C5-O9-C10 -177° | 0.38
- 4: C1-C2-C4-C5 114°; C2-C4-C5-N6 104°; C5-N6-C7-C8 94°; C4-C5-O9-C10 178° | 0.90
- 5: C1-C2-C4-C5 116°; C2-C4-C5-N6 106°; C5-N6-C7-C8 -179°; C4-C5-O9-C10 178° | 1.13

**O[C@@H](c1ccccc1)C1CC1**

- 1: H12-O1-C2-C3 -165°; O1-C2-C3-C4 33°; O1-C2-C9-C10 80° | 0.00
- 2: H12-O1-C2-C3 49°; O1-C2-C3-C4 -135°; O1-C2-C9-C10 83° | 0.20
- 3: H12-O1-C2-C3 59°; O1-C2-C3-C4 34°; O1-C2-C9-C10 -84° | 0.42
- 4: H12-O1-C2-C3 -56°; O1-C2-C3-C4 -40°; O1-C2-C9-C10 74° | 1.03
- 5: H12-O1-C2-C3 169°; O1-C2-C3-C4 -158°; O1-C2-C9-C10 32° | 1.50